Reaction thermochemistry (calculated, gas phase, 298.15 K, machine-learned potential, ±3 kJ/mol)

| reaction | ΔH (kJ/mol) | Gibbs energy of reaction (kJ/mol) |
| --- | --- | --- |
| CN(C)C1=CC(=O)OC1=O + BrBr ⇌ CN(C)C1(Br)C(=O)OC(=O)C1Br | -53.4 | -2.6 |
| CN(C)C1=CC(=O)OC1=O + Br ⇌ CN(C)C1C(=O)OC(=O)C1Br | 9.4 | 58.3 |